## Enthalpies of homolysis, computed (gas phase, 298.15 K, from a machine-learned potential, ±0.02 eV)

### Sc1ccnc(S)c1

bond: radicals formed, enthalpy of homolysis (eV)
S-H: [S]c1ccnc(S)c1 + [H], 3.660
C-S: Sc1c[c]ncc1 + [SH], 3.685
S-H: [S]c1cc(S)ccn1 + [H], 3.754
C-S: [SH] + Sc1c[c]ccn1, 3.815
C-H: Sc1c[c]nc(S)c1 + [H], 4.679
C-H: Sc1[c]c(S)ncc1 + [H], 4.929
C-H: Sc1[c]cnc(S)c1 + [H], 4.960

### CC(C)c1ncccc1C(N)=O

C-C: [CH3] + C[CH]c1ncccc1C(N)=O, 3.347
C-H: C[C](C)c1ncccc1C(N)=O + [H], 3.849
C-C: C[CH]C + NC(=O)c1[c]nccc1, 4.033
C-N: CC(C)c1ncccc1[C]=O + [NH2], 4.189
C-C: CC(C)c1[c]cccn1 + N[C]=O, 4.249
C-H: [CH2]C(C)c1ncccc1C(N)=O + [H], 4.410
C-H: CC(C)c1n[c]ccc1C(N)=O + [H], 4.629
N-H: CC(C)c1ncccc1C([NH])=O + [H], 4.805
C-H: CC(C)c1ncc[c]c1C(N)=O + [H], 4.808
C-H: CC(C)c1nc[c]cc1C(N)=O + [H], 4.925